Effects of one substituent, computed (isolated molecules, 298.15 K, from a machine-learned potential, ±0.5 kcal/mol)

Bond dissociation enthalpy:

substituent: molecule; product; bond dissociation enthalpy (kcal/mol)
oxiranyl: CCC(=N)OCC1CO1; C[CH]C(=N)OCC1CO1 + [H]; 94.6
H: CCC(=N)OC; C[CH]C(=N)OC + [H]; 94.5
carboxymethyl: CCC(=N)OCCC(=O)O; C[CH]C(=N)OCCC(=O)O + [H]; 92.7
mercapto: CCC(=N)OCS; C[CH]C(=N)OCS + [H]; 92.1
chloromethyl: CCC(=N)OCCCl; C[CH]C(=N)OCCCl + [H]; 92.4
cyano: CCC(=N)OCC#N; C[CH]C(=N)OCC#N + [H]; 91.9

substituent: molecule; product; bond dissociation enthalpy (kcal/mol)
vinyl: C=CC(C)(C)C[N+](=O)[O-]; [CH2]C(C)(C=C)C[N+](=O)[O-] + [H]; 102.7
nitro: CC(C)(C[N+](=O)[O-])[N+](=O)[O-]; [CH2]C(C)(C[N+](=O)[O-])[N+](=O)[O-] + [H]; 103.2
bromo: CC(C)(Br)C[N+](=O)[O-]; [CH2]C(C)(Br)C[N+](=O)[O-] + [H]; 100.1
phenyl: CC(C)(C[N+](=O)[O-])c1ccccc1; [CH2]C(C)(C[N+](=O)[O-])c1ccccc1 + [H]; 102.5
acetyl: CC(=O)C(C)(C)C[N+](=O)[O-]; [CH2]C(C)(C[N+](=O)[O-])C(C)=O + [H]; 101.6
fluoro: CC(C)(F)C[N+](=O)[O-]; [CH2]C(C)(F)C[N+](=O)[O-] + [H]; 103.8
amino: CC(C)(N)C[N+](=O)[O-]; [CH2]C(C)(N)C[N+](=O)[O-] + [H]; 103.0
chloro: CC(C)(Cl)C[N+](=O)[O-]; [CH2]C(C)(Cl)C[N+](=O)[O-] + [H]; 102.0
tert-butyl: CC(C)(C)C(C)(C)C[N+](=O)[O-]; [CH2]C(C)(C[N+](=O)[O-])C(C)(C)C + [H]; 101.7
methoxycarbonyl: COC(=O)C(C)(C)C[N+](=O)[O-]; [CH2]C(C)(C[N+](=O)[O-])C(=O)OC + [H]; 103.0
trifluoromethyl: CC(C)(C[N+](=O)[O-])C(F)(F)F; [CH2]C(C)(C[N+](=O)[O-])C(F)(F)F + [H]; 103.5
carboxy: CC(C)(C[N+](=O)[O-])C(=O)O; [CH2]C(C)(C[N+](=O)[O-])C(=O)O + [H]; 103.2
dimethylamino: CN(C)C(C)(C)C[N+](=O)[O-]; [CH2]C(C)(C[N+](=O)[O-])N(C)C + [H]; 101.9
cyclopropyl: CC(C)(C[N+](=O)[O-])C1CC1; [CH2]C(C)(C[N+](=O)[O-])C1CC1 + [H]; 102.1
ethynyl: C#CC(C)(C)C[N+](=O)[O-]; C#CC([CH2])(C)C[N+](=O)[O-] + [H]; 103.6
acetamido: CC(=O)NC(C)(C)C[N+](=O)[O-]; [CH2]C(C)(C[N+](=O)[O-])NC(C)=O + [H]; 103.4
acetoxy: CC(=O)OC(C)(C)C[N+](=O)[O-]; [CH2]C(C)(C[N+](=O)[O-])OC(C)=O + [H]; 102.9
benzyl: CC(C)(Cc1ccccc1)C[N+](=O)[O-]; [CH2]C(C)(Cc1ccccc1)C[N+](=O)[O-] + [H]; 102.8
methylthio: CSC(C)(C)C[N+](=O)[O-]; [CH2]C(C)(C[N+](=O)[O-])SC + [H]; 101.4
ethyl: CCC(C)(C)C[N+](=O)[O-]; [CH2]C(C)(CC)C[N+](=O)[O-] + [H]; 102.7

Proton affinity:

substituent: molecule; product; proton affinity (kcal/mol)
vinyl: C=Cc1cncc(CO)c1; C=Cc1c[nH+]cc(CO)c1; 228.3
acetyl: CC(=O)c1cncc(CO)c1; CC(=O)c1c[nH+]cc(CO)c1; 224.2
methylthio: CSc1cncc(CO)c1; CSc1c[nH+]cc(CO)c1; 228.5
amino: Nc1cncc(CO)c1; Nc1c[nH+]cc(CO)c1; 231.4
chloro: OCc1cncc(Cl)c1; OCc1c[nH+]cc(Cl)c1; 221.4
methoxy: COc1cncc(CO)c1; COc1c[nH+]cc(CO)c1; 229.1
acetoxy: CC(=O)Oc1cncc(CO)c1; CC(=O)Oc1c[nH+]cc(CO)c1; 227.1
benzyl: OCc1cncc(Cc2ccccc2)c1; OCc1c[nH+]cc(Cc2ccccc2)c1; 232.2
bromo: OCc1cncc(Br)c1; OCc1c[nH+]cc(Br)c1; 221.9
nitro: O=[N+]([O-])c1cncc(CO)c1; O=[N+]([O-])c1c[nH+]cc(CO)c1; 214.3
methoxycarbonyl: COC(=O)c1cncc(CO)c1; COC(=O)c1c[nH+]cc(CO)c1; 225.5
formyl: O=Cc1cncc(CO)c1; O=Cc1c[nH+]cc(CO)c1; 220.9
methylsulfonyl: CS(=O)(=O)c1cncc(CO)c1; CS(=O)(=O)c1c[nH+]cc(CO)c1; 219.3
trifluoromethyl: OCc1cncc(C(F)(F)F)c1; OCc1c[nH+]cc(C(F)(F)F)c1; 218.6
carboxy: O=C(O)c1cncc(CO)c1; O=C(O)c1c[nH+]cc(CO)c1; 223.0
phenyl: OCc1cncc(-c2ccccc2)c1; OCc1c[nH+]cc(-c2ccccc2)c1; 230.3
hydroxy: OCc1cncc(O)c1; OCc1c[nH+]cc(O)c1; 226.6
tert-butyl: CC(C)(C)c1cncc(CO)c1; CC(C)(C)c1c[nH+]cc(CO)c1; 232.1
methyl: Cc1cncc(CO)c1; Cc1c[nH+]cc(CO)c1; 229.6
dimethylamino: CN(C)c1cncc(CO)c1; CN(C)c1c[nH+]cc(CO)c1; 235.7